## Bond dissociation enthalpies of O=C1CCC1c1ccc([N+](=O)[O-])cc1 (calculated, isolated molecules, 298.15 K, from a machine-learned potential, ±2 kJ/mol)

bond	radicals formed	bond dissociation enthalpy (kJ/mol)
C-C	O=C1[CH]CC1 + O=[N+]([O-])c1cc[c]cc1	407.1
C-H	O=C1[CH]CC1c1ccc([N+](=O)[O-])cc1 + [H] (hydrogen atom)	392.9
C-H	O=C1C[CH]C1c1ccc([N+](=O)[O-])cc1 + [H] (hydrogen atom)	424.1
C-H	O=C1CC[C]1c1ccc([N+](=O)[O-])cc1 + [H] (hydrogen atom)	338.2
C-H	O=C1CCC1c1[c]cc([N+](=O)[O-])cc1 + [H] (hydrogen atom)	473.4
C-H	O=C1CCC1c1c[c]c([N+](=O)[O-])cc1 + [H] (hydrogen atom)	482.8
C-N	O=C1CCC1c1cc[c]cc1 + O=[N+][O-]	310.0